Conformers, calculated (gas phase, atoms numbered as in the SMILES, hydrogens last, ±0.4 kJ/mol)

CC(=O)CCCCF

conformer	shape	relative energy (kJ/mol)
1	C1-C2-C4-C5 176°; C2-C4-C5-C6 -71°; C4-C5-C6-C7 180°; C5-C6-C7-F8 62°	0.00
2	C1-C2-C4-C5 -158°; C2-C4-C5-C6 61°; C4-C5-C6-C7 58°; C5-C6-C7-F8 -73°	1.26
3	C1-C2-C4-C5 -171°; C2-C4-C5-C6 72°; C4-C5-C6-C7 -177°; C5-C6-C7-F8 -179°	2.85
4	C1-C2-C4-C5 -175°; C2-C4-C5-C6 66°; C4-C5-C6-C7 55°; C5-C6-C7-F8 54°	3.06
5	C1-C2-C4-C5 180°; C2-C4-C5-C6 -180°; C4-C5-C6-C7 179°; C5-C6-C7-F8 180°	3.37

CC/C(C)=C/C(C)(C)C

conformer	shape	relative energy (kJ/mol)
1	C1-C2-C3-C4 62°; C3-C5-C6-C7 -174°	0.00
2	C1-C2-C3-C4 -180°; C3-C5-C6-C7 -180°	0.53

CC/C(C)=C\C(C)(C)C

conformer	shape	relative energy (kJ/mol)
1	C1-C2-C3-C4 -73°; C3-C5-C6-C7 69°	0.00
2	C1-C2-C3-C4 89°; C3-C5-C6-C7 -136°	3.54

C1CCN[C@H]2CCCN[C@H]2CC1

conformer	shape	relative energy (kJ/mol)
1	N4 on C5 equatorial; C11 on C10 axial	0.00
2	N4 on C5 axial; C11 on C10 equatorial	6.20
3	differs in other angles	15.09
4	differs in other angles	23.65
5	differs in other angles	30.36

C1CCN[C@H]2CCCN[C@@H]2CC1

conformer	shape	relative energy (kJ/mol)
1	N4 on C5 equatorial; C11 on C10 equatorial	0.00
2	N4 on C5 equatorial; C11 on C10 equatorial	9.72
3	differs in other angles	29.86

NCc1cc(N)ncn1

conformer	shape	relative energy (kJ/mol)
1	H10-N1-C2-C3 76°; N1-C2-C3-C4 12°; C4-C5-N6-H15 166°	0.00
2	H10-N1-C2-C3 -167°; N1-C2-C3-C4 14°; C4-C5-N6-H15 -166°	0.31
3	H10-N1-C2-C3 -58°; N1-C2-C3-C4 177°; C4-C5-N6-H15 -22°	3.31